Isomers, computed (gas phase, 298.15 K, ±0.2 kcal/mol)

**C13H14O**

| isomer | relative enthalpy (kcal/mol) |
| --- | --- |
| O=C/C=C\c1cccc(C2CCC2)c1 | 3.9 |
| O=C/C=C/c1cccc(C2CCC2)c1 | 0.0 |

**C9H16**

| isomer | relative enthalpy (kcal/mol) |
| --- | --- |
| C=C[C@@H]1CCC[C@@H]1CC | 1.4 |
| C=C[C@@H]1CCC[C@H]1CC | 0.0 |

**C13H15ClO**

| isomer | relative enthalpy (kcal/mol) |
| --- | --- |
| CC(C)CC(=O)/C=C\c1ccc(Cl)cc1 | 4.1 |
| CC(C)CC(=O)/C=C/c1ccc(Cl)cc1 | 0.0 |

**C5H5NO3**

| isomer | relative enthalpy (kcal/mol) |
| --- | --- |
| O=C/N=C\C=C/C(=O)O | 3.7 |
| O=C/N=C\C=C\C(=O)O | 2.0 |
| O=C/N=C/C=C\C(=O)O | 1.6 |
| O=C/N=C/C=C/C(=O)O | 0.0 |